Bond dissociation enthalpy by substituent, calculated (gas phase, 298.15 K, machine-learned potential, ±0.03 eV):

| substituent | molecule | product | bond dissociation enthalpy (eV) |
| --- | --- | --- | --- |
| 4-aminophenyl | N#Cc1ccc(C(N)Cc2ccc(N)cc2)cc1 | N#Cc1ccc([CH]Cc2ccc(N)cc2)cc1 + [NH2] | 3.286 |
| H | CC(N)c1ccc(C#N)cc1 | C[CH]c1ccc(C#N)cc1 + [NH2] | 3.196 |
| carboxymethyl | N#Cc1ccc(C(N)CCC(=O)O)cc1 | N#Cc1ccc([CH]CCC(=O)O)cc1 + [NH2] | 3.208 |
| phenyl | N#Cc1ccc(C(N)Cc2ccccc2)cc1 | N#Cc1ccc([CH]Cc2ccccc2)cc1 + [NH2] | 3.281 |
| aminomethyl | N#Cc1ccc(C(N)CCN)cc1 | N#Cc1ccc([CH]CCN)cc1 + [NH2] | 3.231 |
| chloro | N#Cc1ccc(C(N)CCl)cc1 | N#Cc1ccc([CH]CCl)cc1 + [NH2] | 3.281 |

| substituent | molecule | product | bond dissociation enthalpy (eV) |
| --- | --- | --- | --- |
| oxiranyl | O=C(CCCO)SCC1CO1 | O=C(CCCO)S[CH]C1CO1 + [H] | 4.086 |
| 2-furyl | O=C(CCCO)SCc1ccco1 | O=C(CCCO)S[CH]c1ccco1 + [H] | 3.721 |
| dimethylphosphino | CP(C)CSC(=O)CCCO | CP(C)[CH]SC(=O)CCCO + [H] | 3.957 |
| H | CSC(=O)CCCO | [CH2]SC(=O)CCCO + [H] | 4.152 |
| silyl | O=C(CCCO)SC[SiH3] | O=C(CCCO)S[CH][SiH3] + [H] | 4.013 |
| vinyl | C=CCSC(=O)CCCO | C=C[CH]SC(=O)CCCO + [H] | 3.656 |

| substituent | molecule | product | bond dissociation enthalpy (eV) |
| --- | --- | --- | --- |
| cyclopropyl | COC(=O)c1ccc2ccc(C3CC3)nc2c1 | COC(=O)c1[c]cc2ccc(C3CC3)nc2c1 + [H] | 4.963 |
| formyl | COC(=O)c1ccc2ccc(C=O)nc2c1 | COC(=O)c1[c]cc2ccc(C=O)nc2c1 + [H] | 4.968 |
| carboxy | COC(=O)c1ccc2ccc(C(=O)O)nc2c1 | COC(=O)c1[c]cc2ccc(C(=O)O)nc2c1 + [H] | 4.972 |
| ethyl | CCc1ccc2ccc(C(=O)OC)cc2n1 | CCc1ccc2c[c]c(C(=O)OC)cc2n1 + [H] | 4.964 |
| trifluoromethyl | COC(=O)c1ccc2ccc(C(F)(F)F)nc2c1 | COC(=O)c1[c]cc2ccc(C(F)(F)F)nc2c1 + [H] | 4.976 |
| vinyl | C=Cc1ccc2ccc(C(=O)OC)cc2n1 | C=Cc1ccc2c[c]c(C(=O)OC)cc2n1 + [H] | 4.965 |
| tert-butyl | COC(=O)c1ccc2ccc(C(C)(C)C)nc2c1 | COC(=O)c1[c]cc2ccc(C(C)(C)C)nc2c1 + [H] | 4.962 |
| ethynyl | C#Cc1ccc2ccc(C(=O)OC)cc2n1 | C#Cc1ccc2c[c]c(C(=O)OC)cc2n1 + [H] | 4.969 |
| acetamido | COC(=O)c1ccc2ccc(NC(C)=O)nc2c1 | COC(=O)c1[c]cc2ccc(NC(C)=O)nc2c1 + [H] | 4.961 |
| methoxy | COC(=O)c1ccc2ccc(OC)nc2c1 | COC(=O)c1[c]cc2ccc(OC)nc2c1 + [H] | 4.965 |
| chloro | COC(=O)c1ccc2ccc(Cl)nc2c1 | COC(=O)c1[c]cc2ccc(Cl)nc2c1 + [H] | 4.975 |
| nitro | COC(=O)c1ccc2ccc([N+](=O)[O-])nc2c1 | COC(=O)c1[c]cc2ccc([N+](=O)[O-])nc2c1 + [H] | 4.980 |